## Computed vibrations (gas phase, harmonic)

### N#Cc1cccc(C(=O)CCO)c1, C10H9NO2

Harmonic vibrations (cm^-1): 38, 52, 96, 130, 158, 169, 194, 265, 328, 380, 415, 423, 450, 488, 511, 533, 564, 618, 672, 697, 727, 822, 860, 890, 930, 961, 966, 1015, 1017, 1023, 1068, 1104, 1111, 1182, 1187, 1212, 1245, 1286, 1312, 1345, 1398, 1404, 1431, 1447, 1456, 1511, 1519, 1627, 1650, 1736, 2284, 3034, 3036, 3081, 3112, 3199, 3211, 3213, 3219, 3814
Zero-point energy: 107.0 kcal/mol
Entropy at 298.15 K (vibrations below 60 cm^-1 counted as 60): 450.2 J/(mol K)
Rotational constants (GHz): 1.581, 0.418, 0.338

### N#Cc1cccc(C(=O)CCc2ccccc2)c1, C16H13NO

Harmonic vibrations (cm^-1): 13, 27, 49, 65, 86, 125, 145, 162, 201, 242, 315, 353, 376, 386, 411, 423, 443, 481, 502, 549, 558, 568, 610, 628, 692, 696, 714, 747, 767, 782, 826, 859, 863, 902, 921, 942, 960, 974, 990, 1008, 1010, 1015, 1016, 1019, 1050, 1069, 1104, 1111, 1163, 1175, 1185, 1197, 1200, 1219, 1237, 1291, 1312, 1331, 1344, 1352, 1366, 1374, 1452, 1488, 1492, 1498, 1520, 1533, 1625, 1632, 1649, 1653, 1734, 2281, 3053, 3066, 3104, 3123, 3162, 3170, 3188, 3196, 3198, 3209, 3210, 3217, 3227
Zero-point energy: 154.6 kcal/mol
Entropy at 298.15 K (vibrations below 60 cm^-1 counted as 60): 517.8 J/(mol K)
Rotational constants (GHz): 0.502, 0.461, 0.301

### N#Cc1cccc(C(=O)CCl)c1, C9H6ClNO

Harmonic vibrations (cm^-1): 34, 63, 116, 120, 157, 188, 235, 363, 382, 429, 437, 478, 545, 556, 587, 676, 696, 715, 797, 834, 872, 920, 944, 965, 1015, 1016, 1068, 1113, 1160, 1187, 1213, 1281, 1308, 1330, 1349, 1454, 1481, 1521, 1627, 1651, 1749, 2283, 3096, 3179, 3200, 3211, 3213, 3220
Zero-point energy: 80.1 kcal/mol
Entropy at 298.15 K (vibrations below 60 cm^-1 counted as 60): 431.9 J/(mol K)
Rotational constants (GHz): 1.157, 0.574, 0.410

### N#Cc1cccc(C(=O)CO)c1, C9H7NO2

Harmonic vibrations (cm^-1): 45, 96, 102, 143, 176, 191, 333, 338, 376, 399, 434, 442, 486, 529, 562, 620, 677, 697, 772, 822, 884, 917, 961, 1014, 1015, 1020, 1027, 1112, 1141, 1186, 1201, 1270, 1273, 1310, 1335, 1347, 1452, 1462, 1499, 1523, 1628, 1652, 1746, 2284, 3009, 3041, 3200, 3208, 3212, 3220, 3720
Zero-point energy: 88.8 kcal/mol
Entropy at 298.15 K (vibrations below 60 cm^-1 counted as 60): 424.8 J/(mol K)
Rotational constants (GHz): 1.733, 0.556, 0.422

### N#Cc1cccc(C(=O)C[N+](=O)[O-])c1, C9H6N2O3

Harmonic vibrations (cm^-1): 33, 47, 75, 85, 128, 156, 168, 209, 313, 378, 416, 423, 470, 476, 529, 558, 586, 627, 675, 696, 707, 824, 830, 898, 911, 958, 963, 1005, 1015, 1020, 1032, 1113, 1187, 1194, 1218, 1271, 1313, 1348, 1370, 1410, 1453, 1458, 1520, 1628, 1630, 1652, 1770, 2284, 3095, 3165, 3202, 3204, 3213, 3221
Zero-point energy: 87.4 kcal/mol
Entropy at 298.15 K (vibrations below 60 cm^-1 counted as 60): 463.1 J/(mol K)
Rotational constants (GHz): 1.402, 0.353, 0.295

### NC(=O)CC(=O)c1cccc(C(N)=O)c1, C10H10N2O3

Harmonic vibrations (cm^-1): 33, 48, 60, 69, 106, 136, 168, 183, 261, 332, 337, 365, 378, 410, 421, 438, 472, 514, 523, 565, 582, 614, 625, 668, 702, 704, 763, 795, 838, 863, 906, 938, 958, 977, 1017, 1019, 1050, 1087, 1110, 1121, 1162, 1174, 1182, 1272, 1299, 1337, 1364, 1389, 1399, 1454, 1488, 1529, 1632, 1636, 1637, 1661, 1732, 1756, 1760, 3092, 3161, 3194, 3208, 3215, 3219, 3589, 3595, 3722, 3731
Zero-point energy: 121.1 kcal/mol
Entropy at 298.15 K (vibrations below 60 cm^-1 counted as 60): 495.1 J/(mol K)
Rotational constants (GHz): 0.893, 0.444, 0.315